Calculated enthalpies of isomers (isolated molecules, 298.15 K, from a machine-learned potential, ±1 kJ/mol):

C11H11F3N2O4:

{"isomer": "O=C(O[C@]12CC[C@@H]1OC[C@H]2OC(F)(F)F)c1cc[nH]n1", "enthalpy_above_the_lowest_of_these_kj_per_mol": 111}
{"isomer": "O=C(O[C@]12CC[C@H]1OC[C@@H]2OC(F)(F)F)c1cc[nH]n1", "enthalpy_above_the_lowest_of_these_kj_per_mol": 2}
{"isomer": "O=C(O[C@]12CC[C@@H]1OC[C@@H]2OC(F)(F)F)c1cc[nH]n1", "enthalpy_above_the_lowest_of_these_kj_per_mol": 117}
{"isomer": "O=C(O[C@]12CC[C@H]1OC[C@H]2OC(F)(F)F)c1cc[nH]n1", "enthalpy_above_the_lowest_of_these_kj_per_mol": 0}

C7H10OS:

{"isomer": "C=C(S)/C=C\\CC(C)=O", "enthalpy_above_the_lowest_of_these_kj_per_mol": 11}
{"isomer": "C=C(S)/C=C/CC(C)=O", "enthalpy_above_the_lowest_of_these_kj_per_mol": 0}

C13H14O2:

{"isomer": "C=C[C@H]1C[C@H](Cc2ccccc2)OC1=O", "enthalpy_above_the_lowest_of_these_kj_per_mol": 0}
{"isomer": "C=C[C@H]1C[C@@H](Cc2ccccc2)OC1=O", "enthalpy_above_the_lowest_of_these_kj_per_mol": 3}